Geometry and vibrations, computed (gas phase, Å, at the energy minimum):

C[S@@](=O)CNC(=O)[C@H](N)C(F)(F)F, C5H9F3N2O2S

Harmonic vibrations (cm^-1): 24, 44, 53, 75, 79, 143, 200, 223, 240, 250, 282, 302, 324, 342, 358, 376, 493, 521, 528, 587, 606, 652, 672, 686, 709, 782, 841, 850, 924, 951, 962, 1016, 1105, 1108, 1149, 1160, 1210, 1231, 1241, 1272, 1296, 1316, 1337, 1367, 1414, 1443, 1452, 1474, 1552, 1672, 1759, 3050, 3074, 3080, 3146, 3158, 3163, 3513, 3589, 3607
Zero-point energy: 419 kJ/mol
Entropy at 298.15 K (vibrations below 60 cm^-1 counted as 60): 497.7 J/(mol K)
Rotational constants (GHz): 1.631, 0.326, 0.308

22
C5H9F3N2O2S
O 0.6276 1.5013 -0.5800
H 2.3222 -0.0968 -1.0285
H 1.2331 0.0474 1.9038
H -1.6441 0.8314 0.9195
C -1.5525 0.5694 -0.1360
F -2.0256 1.5539 -2.2313
H -3.1144 -0.7224 0.0742
N -2.2021 -0.7059 -0.3578
F -1.7671 2.9071 -0.5662
F -3.5325 1.6927 -0.6974
H -2.3301 -0.8734 -1.3481
O 1.7210 -2.6258 1.3906
C -0.0498 0.5017 -0.4415
N 0.4343 -0.7606 -0.5146
H -0.1841 -1.5167 -0.2613
C 1.8309 -1.0050 -0.6847
S 2.6219 -1.5716 0.8601
H 1.9968 -1.8183 -1.3888
H 2.7848 0.7624 1.3604
C -2.2068 1.7082 -0.9143
C 2.3085 -0.0966 1.8284
H 2.7282 -0.2822 2.8136

C=C(C)c1ccc(CC)[nH]1, C9H13N

Harmonic vibrations (cm^-1): 30, 48, 110, 156, 189, 197, 229, 316, 378, 394, 453, 484, 509, 581, 627, 648, 690, 743, 782, 792, 852, 864, 929, 960, 993, 1022, 1027, 1059, 1070, 1079, 1095, 1159, 1249, 1266, 1302, 1344, 1365, 1412, 1417, 1437, 1460, 1471, 1488, 1493, 1505, 1507, 1509, 1544, 1623, 1685, 3029, 3039, 3040, 3090, 3104, 3114, 3125, 3135, 3148, 3235, 3244, 3259, 3679
Zero-point energy: 525 kJ/mol
Entropy at 298.15 K (vibrations below 60 cm^-1 counted as 60): 421.3 J/(mol K)
Rotational constants (GHz): 2.892, 0.778, 0.639

23
C9H13N
N -0.2606 -0.1027 -0.4783
H 2.4580 2.7016 0.7404
H 1.9140 -0.3066 -2.0383
C 2.0337 0.8469 -0.2521
H -2.0918 -2.8376 0.4334
H 3.5249 0.5161 -1.7058
H -3.4516 -0.7273 0.3803
C -2.6324 -0.8808 -0.3211
C 0.6754 0.6259 0.2190
H 3.8891 1.8176 0.1943
C 0.0618 1.0518 1.3797
C 2.8958 1.7102 0.6229
H -2.0231 0.7120 2.1259
H -0.0999 -0.5314 -1.3702
H -1.5877 -2.5604 -1.2291
C 2.5100 0.3229 -1.3914
C -1.2708 0.5623 1.3706
C -1.4461 -0.1486 0.2063
H -2.9499 -0.4415 -1.2705
C -2.3848 -2.3767 -0.5085
H -3.2813 -2.8757 -0.8733
H 0.5253 1.6463 2.1478
H 2.9918 1.2758 1.6182

CN(C)[C@@H]1CCC[C@@H]2CC[C@H](Cl)OCC[C@H]21, C13H24ClNO

Harmonic vibrations (cm^-1): 35, 62, 88, 104, 156, 173, 194, 211, 218, 251, 258, 271, 280, 309, 330, 338, 373, 394, 411, 440, 452, 479, 502, 531, 557, 583, 678, 739, 762, 819, 829, 834, 864, 883, 892, 920, 945, 956, 995, 1021, 1037, 1054, 1067, 1074, 1092, 1103, 1111, 1120, 1133, 1142, 1167, 1172, 1177, 1192, 1200, 1235, 1251, 1264, 1268, 1290, 1299, 1307, 1314, 1318, 1337, 1356, 1361, 1369, 1374, 1381, 1386, 1397, 1405, 1409, 1415, 1421, 1430, 1444, 1471, 1479, 1485, 1489, 1492, 1495, 1502, 1506, 1507, 1515, 1524, 1527, 2953, 2963, 2977, 3006, 3007, 3014, 3022, 3028, 3042, 3048, 3057, 3066, 3066, 3070, 3070, 3073, 3074, 3081, 3102, 3110, 3114, 3117, 3120, 3144
Zero-point energy: 953 kJ/mol
Entropy at 298.15 K (vibrations below 60 cm^-1 counted as 60): 520.4 J/(mol K)
Rotational constants (GHz): 0.787, 0.300, 0.247

40
C13H24ClNO
H 2.3256 3.0315 0.0990
H -0.1881 1.2443 3.6054
H -1.6175 1.4089 -2.2730
C 1.3458 1.5192 1.2864
C -1.4114 -0.6241 -2.9304
C 0.6550 0.1613 1.1144
H -1.5612 -2.9516 -0.7060
H -2.2936 -0.6692 -0.5218
C -1.3959 -0.9261 0.0344
C 1.8911 2.0402 -0.0387
N 0.1951 -0.4550 2.3617
H -0.2382 1.1308 -3.3046
H 0.6212 2.2374 1.6802
H -1.5082 0.7535 2.5294
C 0.8069 2.0762 -1.1089
H 1.2339 2.3938 -2.0628
Cl -1.3911 -3.2710 -3.4778
H -0.1312 -2.6397 0.2820
H 0.0431 2.8142 -0.8403
C 0.1542 0.7038 -1.2664
H 2.6991 1.3850 -0.3767
C -0.4754 -1.8173 -2.8431
H -1.6958 -0.5319 -3.9788
H 1.9218 -0.1357 3.5878
H 1.3875 -0.5412 0.7000
H -1.1239 -0.2163 3.9506
H -1.1097 1.1383 0.3878
C 1.2911 -0.9383 3.1784
H 0.9576 -0.0022 -1.4832
H 0.3622 -1.7163 -3.5284
C -0.7981 0.7094 -2.4655
H 2.1524 1.4440 2.0179
H -2.3269 -0.8620 -2.3974
H -1.7192 -1.1472 1.0528
C -0.4766 0.2951 0.0799
H 0.8882 -1.5028 4.0190
O 0.0816 -2.0960 -1.6179
H 1.9216 -1.6040 2.5902
C -0.6926 0.3818 3.1480
C -0.7805 -2.2204 -0.4836

CS(=O)(=O)COC(=O)c1cccc(CO)c1, C10H12O5S

Harmonic vibrations (cm^-1): 19, 31, 36, 39, 85, 124, 141, 178, 210, 216, 242, 257, 294, 309, 339, 352, 377, 426, 449, 458, 490, 507, 550, 618, 681, 699, 707, 762, 767, 816, 835, 891, 923, 955, 962, 970, 991, 1012, 1013, 1017, 1037, 1081, 1111, 1135, 1183, 1185, 1210, 1225, 1281, 1305, 1319, 1347, 1351, 1365, 1380, 1390, 1417, 1445, 1453, 1462, 1473, 1510, 1526, 1638, 1655, 1782, 3032, 3065, 3093, 3094, 3169, 3171, 3186, 3190, 3201, 3203, 3216, 3835
Zero-point energy: 565 kJ/mol
Entropy at 298.15 K (vibrations below 60 cm^-1 counted as 60): 533.2 J/(mol K)
Rotational constants (GHz): 1.018, 0.217, 0.192

28
C10H12O5S
H -3.1978 2.4895 2.5427
C -3.0420 -0.0186 -0.2327
H 2.2688 0.7883 -2.8932
C 3.2207 -0.9680 -0.1395
O -4.9471 1.5193 0.5364
H -3.5099 -0.0309 -1.2141
H -1.7738 1.5350 2.0476
C 2.6581 -1.6134 0.9552
H -3.4325 -0.8065 0.4061
C 1.2890 -1.5424 1.1774
C 3.0482 0.4766 -2.1935
C 0.4859 -0.8287 0.2911
C 2.4223 -0.2449 -1.0274
H 3.6362 -1.0743 -3.2039
O -1.6458 -0.1247 -0.4120
H 4.2855 -1.0232 -0.3193
O -2.8579 2.5964 -0.2842
C 1.0509 -0.1839 -0.8108
O 4.0499 -0.2872 -2.8434
H 3.2866 -2.1681 1.6367
C -2.8584 1.5576 2.0954
H 0.4168 0.3672 -1.4910
C -0.9676 -0.7789 0.5660
O -1.5058 -1.2465 1.5371
H 0.8294 -2.0332 2.0226
H -3.2480 0.7007 2.6357
S -3.5170 1.5673 0.4602
H 3.5553 1.3754 -1.8450

CSCC(=O)C(=O)CS(C)(=O)=O, C6H10O4S2

Harmonic vibrations (cm^-1): 40, 56, 72, 84, 117, 126, 140, 170, 192, 224, 258, 276, 304, 349, 381, 415, 466, 514, 523, 548, 665, 704, 722, 743, 778, 834, 894, 921, 975, 986, 993, 1010, 1050, 1134, 1186, 1195, 1231, 1247, 1330, 1359, 1367, 1387, 1432, 1445, 1457, 1465, 1475, 1485, 1756, 1762, 3052, 3060, 3085, 3086, 3148, 3159, 3160, 3166, 3167, 3177
Zero-point energy: 428 kJ/mol
Entropy at 298.15 K (vibrations below 60 cm^-1 counted as 60): 496.4 J/(mol K)
Rotational constants (GHz): 1.106, 0.540, 0.490

22
C6H10O4S2
S -1.3361 -1.4047 -0.9003
O -1.9284 -2.5493 -1.5201
O -0.6647 -0.4170 -1.6927
H 2.0166 2.7569 -1.3338
H -2.1075 0.2597 0.5787
H -2.9876 -1.2979 0.7776
H 0.6212 -2.4654 -0.3026
S 0.4525 2.2824 0.4292
H 2.7436 1.6484 0.9087
H 0.3201 2.9343 -1.8239
H 1.0208 1.3147 -1.7084
H -3.3118 -0.2562 -0.6365
O 2.2826 -0.6248 -0.2292
C -0.1629 -2.0155 0.3051
H -0.6700 -2.7552 0.9187
H 1.5914 1.2797 2.2343
C 1.7588 1.2634 1.1601
O -0.0645 -0.6548 2.2618
C 1.0258 2.3124 -1.2785
C -2.5589 -0.5903 0.0737
C 1.5783 -0.1175 0.6126
C 0.3808 -0.9032 1.1655

CC[C@@H]1CCC[C@H]1Br, C7H13Br

Harmonic vibrations (cm^-1): 42, 90, 130, 154, 210, 238, 277, 372, 432, 489, 614, 724, 779, 810, 846, 920, 921, 963, 978, 1012, 1051, 1062, 1113, 1145, 1160, 1167, 1219, 1251, 1259, 1290, 1299, 1322, 1330, 1341, 1352, 1363, 1410, 1418, 1493, 1496, 1501, 1509, 1515, 1521, 3015, 3025, 3036, 3045, 3059, 3068, 3072, 3080, 3098, 3110, 3115, 3117, 3127
Zero-point energy: 494 kJ/mol
Entropy at 298.15 K (vibrations below 60 cm^-1 counted as 60): 400.8 J/(mol K)
Rotational constants (GHz): 1.766, 0.954, 0.648

21
C7H13Br
C 0.3403 -1.0605 -0.9931
H -1.1887 -1.1530 1.3387
C -0.1403 0.1562 2.6911
C 0.3258 -0.1444 0.2217
C 0.5366 -0.1220 -2.1687
H -1.3610 0.9277 -2.2990
H -0.2532 1.9645 0.1845
H 0.8734 0.5131 2.8766
Br 1.7112 -2.4380 -0.8953
H -1.5847 0.8409 -0.0036
H 0.4449 -1.6710 1.7164
H -0.4913 -0.3362 3.5966
H -0.5985 -1.6089 -1.0722
C -0.5442 1.0238 -0.2785
H 0.3140 -0.5883 -3.1258
H -0.7736 1.0264 2.5189
H 1.3509 0.2108 0.3711
H 1.5782 0.2003 -2.1856
C -0.1682 -0.7938 1.5018
C -0.3909 1.0545 -1.8207
H 0.0194 1.9978 -2.1748